Bond strengths (calculated, isolated molecules, 298.15 K, some bonds left out, from a machine-learned potential, ±1.9 kJ/mol):

**NCC1CCCN1**

bond,radicals formed,bond dissociation enthalpy (kJ/mol)
C-C,[CH2]N + [CH]1CCCN1,317
C-N,[NH2] + [CH2]C1CCCN1,363
C-H,NC[C]1CCCN1 + [H],376
C-H,NCC1CC[CH]N1 + [H],381
C-H,N[CH]C1CCCN1 + [H],384
N-H,NCC1CCC[N]1 + [H],386
C-H,NCC1[CH]CCN1 + [H],408
C-H,NCC1C[CH]CN1 + [H],408
N-H,[NH]CC1CCCN1 + [H],417

**NCC1CCCNC1**

bond,radicals formed,bond dissociation enthalpy (kJ/mol)
C-C,[CH2]N + [CH]1CCCNC1,346
C-N,[NH2] + [CH2]C1CCCNC1,359
C-H,NCC1CC[CH]NC1 + [H],384
C-H,NCC1[CH]NCCC1 + [H],385
C-H,N[CH]C1CCCNC1 + [H],388
N-H,NCC1CCC[N]C1 + [H],399
C-H,NC[C]1CCCNC1 + [H],413
C-H,NCC1[CH]CCNC1 + [H],416
N-H,[NH]CC1CCCNC1 + [H],417
C-H,NCC1C[CH]CNC1 + [H],420

**NCC1CCCOCC1**

bond,radicals formed,bond dissociation enthalpy (kJ/mol)
C-C,[CH2]N + [CH]1CCCOCC1,331
C-N,[NH2] + [CH2]C1CCCOCC1,358
C-H,N[CH]C1CCCOCC1 + [H],385
C-H,NCC1C[CH]OCCC1 + [H],391
C-H,NCC1CC[CH]OCC1 + [H],391
C-H,NC[C]1CCCOCC1 + [H],400
C-H,NCC1C[CH]COCC1 + [H],403
C-H,NCC1[CH]COCCC1 + [H],403
C-H,NCC1[CH]CCOCC1 + [H],406
N-H,[NH]CC1CCCOCC1 + [H],414

**NCC1CCNC1F**

bond,radicals formed,bond dissociation enthalpy (kJ/mol)
C-C,[CH2]N + FC1[CH]CCN1,340
C-N,[NH2] + [CH2]C1CCNC1F,361
C-H,N[CH]C1CCNC1F + [H],383
C-H,NCC1C[CH]NC1F + [H],387
C-H,NC[C]1CCNC1F + [H],406
C-H,NCC1[CH]CNC1F + [H],411
N-H,[NH]CC1CCNC1F + [H],418
N-H,NCC1CC[N]C1F + [H],418
C-F,NCC1[CH]NCC1 + [F],480

**NCC1CN1C(F)(F)F**

bond,radicals formed,bond dissociation enthalpy (kJ/mol)
C-N,[NH2] + [CH2]C1CN1C(F)(F)F,357
C-H,N[CH]C1CN1C(F)(F)F + [H],375
C-C,[CH2]N + FC(F)(F)N1[CH]C1,387
C-N,NCC1C[N]1 + F[C](F)F,400
N-H,[NH]CC1CN1C(F)(F)F + [H],425
C-H,NCC1[CH]N1C(F)(F)F + [H],448
C-H,NC[C]1CN1C(F)(F)F + [H],448
C-F,NCC1CN1[C](F)F + [F],527

**NCC1CNCNC1**

bond,radicals formed,bond dissociation enthalpy (kJ/mol)
C-C,[CH2]N + [CH]1CNCNC1,345
C-N,[NH2] + [CH2]C1CNCNC1,354
C-H,N[CH]C1CNCNC1 + [H],378
C-H,NCC1[CH]NCNC1 + [H],384
C-H,NCC1CN[CH]NC1 + [H],386
N-H,NCC1C[N]CNC1 + [H],399
C-H,NC[C]1CNCNC1 + [H],412
N-H,[NH]CC1CNCNC1 + [H],415